One bond to hydrogen stretched or pressed: calculated positions (Å) and forces (eV/Å, ±0.009); atoms in the order of the SMILES, hydrogens last

| molecule | bond | relaxed length (Å) | length (Å) | force on H, away from its neighbour (eV/Å) | energy above the relaxed shape (eV) |
| --- | --- | --- | --- | --- | --- |
| C=CC/C(=N\C)C(=C)C | C1–H10 | 1.082 | 0.953 | 6.613 | 0.377 |
| COC(=O)[C@@H]1O[C@H]1C(N)=O | N9–H17 | 1.003 | 0.923 | 4.870 | 0.179 |
| C=C(C)/C(=C\CO)C1CC1 | C3–H14 | 1.091 | 0.960 | 6.323 | 0.363 |

# C=CC/C(=N\C)C(=C)C

atom x y z Fx Fy Fz
C1 -0.845 1.048 -2.027 -3.250 -3.402 -4.293
C2 -1.000 -0.269 -1.903 -0.111 -0.052 -0.153
C3 -0.444 -1.114 -0.791 0.008 -0.013 0.014
C4 0.275 -0.330 0.283 -0.025 -0.001 0.008
N5 1.523 -0.049 0.251 0.023 0.006 0.003
C6 2.311 -0.490 -0.889 0.006 0.016 -0.017
C7 -0.490 0.173 1.448 -0.039 -0.012 -0.019
C8 -1.827 0.088 1.499 0.010 0.004 -0.019
C9 0.296 0.821 2.548 0.043 0.030 -0.010
H10 -0.358 1.557 -1.385 3.375 3.534 4.456
H11 -1.271 1.579 -2.865 -0.045 -0.077 -0.040
H12 -1.565 -0.806 -2.657 0.020 -0.023 0.021
H13 -1.252 -1.697 -0.346 0.011 0.009 -0.007
H14 0.245 -1.846 -1.220 -0.012 0.015 0.007
H15 2.478 -1.568 -0.847 0.000 -0.017 0.003
H16 1.838 -0.253 -1.844 0.002 -0.005 0.007
H17 3.281 -0.003 -0.851 0.000 0.004 0.001
H18 -2.412 -0.348 0.703 0.010 0.007 0.013
H19 -2.369 0.486 2.345 0.001 -0.004 0.006
H20 1.034 0.130 2.952 -0.002 0.002 -0.002
H21 -0.368 1.146 3.345 -0.007 0.003 0.012
H22 0.852 1.677 2.168 -0.018 -0.025 0.011

# COC(=O)[C@@H]1O[C@H]1C(N)=O

atom x y z Fx Fy Fz
C1 3.328 -0.589 -0.533 0.018 0.011 0.009
O2 2.137 -0.105 0.104 0.016 0.002 -0.003
C3 1.024 -0.755 -0.250 -0.006 -0.002 0.009
O4 0.977 -1.684 -1.009 -0.007 0.001 -0.006
C5 -0.168 -0.137 0.416 0.006 -0.001 -0.012
O6 -1.259 -1.020 0.640 -0.011 0.021 -0.003
C7 -1.407 -0.030 -0.371 0.007 -0.040 -0.040
C8 -2.358 1.098 -0.097 0.073 -0.054 0.014
N9 -2.861 1.111 1.160 3.256 -3.268 -1.072
O10 -2.595 1.928 -0.950 -0.017 0.004 0.008
H11 3.233 -0.509 -1.613 -0.002 -0.004 0.008
H12 4.129 0.042 -0.168 -0.016 -0.014 -0.003
H13 3.499 -1.628 -0.263 -0.003 0.013 -0.006
H14 0.029 0.580 1.201 0.002 -0.005 -0.001
H15 -1.398 -0.397 -1.389 0.006 0.004 0.020
H16 -2.749 0.300 1.740 0.045 -0.005 -0.035
H17 -3.502 1.742 1.365 -3.368 3.337 1.113

# C=C(C)/C(=C\CO)C1CC1

atom x y z Fx Fy Fz
C1 1.460 -1.617 1.037 -0.035 0.017 0.027
C2 1.067 -0.811 0.046 0.074 0.005 0.108
C3 1.786 -0.767 -1.272 3.807 1.301 4.457
C4 -0.073 0.127 0.221 -0.035 -0.038 -0.005
C5 -1.332 -0.283 0.444 0.050 0.027 -0.007
C6 -1.795 -1.703 0.493 -0.031 -0.026 -0.004
O7 -2.221 -2.079 1.803 0.026 0.006 0.001
C8 0.295 1.565 0.098 -0.006 0.029 -0.004
C9 0.152 2.265 -1.235 0.003 -0.007 0.017
C10 -0.722 2.652 -0.078 -0.030 -0.005 -0.013
H11 2.302 -2.284 0.916 0.013 -0.003 -0.003
H12 0.959 -1.615 1.996 -0.002 -0.004 -0.014
H13 2.180 0.231 -1.464 0.081 0.020 0.083
H14 1.183 -0.973 -1.990 -3.978 -1.369 -4.720
H15 2.610 -1.477 -1.289 0.052 0.038 0.069
H16 -2.099 0.463 0.610 -0.012 0.006 0.009
H17 -1.019 -2.378 0.130 -0.004 0.008 0.001
H18 -2.678 -1.828 -0.132 0.010 0.000 0.005
H19 -1.487 -1.911 2.398 -0.014 -0.005 -0.006
H20 1.180 1.840 0.659 0.008 -0.004 0.000
H21 0.934 2.942 -1.544 0.004 0.000 0.000
H22 -0.309 1.696 -2.029 -0.001 0.000 -0.009
H23 -1.765 2.379 -0.132 0.021 0.005 0.005
H24 -0.526 3.594 0.411 0.000 -0.002 0.001